**Enthalpies of isomers (calculated, isolated molecules, 298.15 K)**

C16H20N4S (±1.3 kJ/mol):

| isomer | relative enthalpy (kJ/mol) |
| --- | --- |
| c1cc2cc(CN3CSC[C@@H]4CCNC[C@H]43)ncc2cn1 | 2.3 |
| c1cc2cc(CN3CSC[C@@H]4CCNC[C@@H]43)ncc2cn1 | 0.0 |

C10H10N4O2 (±3 kJ/mol):

| isomer | relative enthalpy (kJ/mol) |
| --- | --- |
| N#Cc1cc(NN)ccc1C(=O)C/C=N\O | 341.7 |
| COC(=O)n1cnc(Cc2ccccn2)n1 | 85.0 |
| COc1cncc2ncnc(NC(C)=O)c12 | 54.4 |
| CC(=O)NNC(=O)Nc1ccc(C#N)cc1 | 53.9 |
| NC(=O)n1ncnc1[C@@H](O)c1ccccc1 | 17.4 |
| CC(=O)Nc1cnc(C#N)c(NC(C)=O)c1 | 0.0 |

C8H9NO2 (±0.9 kJ/mol):

| isomer | relative enthalpy (kJ/mol) |
| --- | --- |
| C#C/C=N/OC(=O)CC(=C)C | 0.8 |
| C#C/C=N\OC(=O)CC(=C)C | 0.0 |

C9H8N4O3 (±1.1 kJ/mol):

| isomer | relative enthalpy (kJ/mol) |
| --- | --- |
| N/C(=C/c1cc[nH]n1)c1nc(C(=O)O)co1 | 40.5 |
| N/C(=C\c1cc[nH]n1)c1nc(C(=O)O)co1 | 0.0 |

C19H28OS (±1.3 kJ/mol):

| isomer | relative enthalpy (kJ/mol) |
| --- | --- |
| O[C@@H](c1ccccc1)[C@H]1CCC[C@@H]2CCCCS[C@@H]2CC1 | 8.7 |
| O[C@@H](c1ccccc1)[C@@H]1CCC[C@H]2CCCCS[C@@H]2CC1 | 8.0 |
| O[C@@H](c1ccccc1)[C@@H]1CCC[C@@H]2CCCCS[C@H]2CC1 | 6.0 |
| O[C@@H](c1ccccc1)[C@@H]1CCC[C@H]2CCCCS[C@H]2CC1 | 0.0 |

C6H8F3NO3 (±1 kJ/mol):

| isomer | relative enthalpy (kJ/mol) |
| --- | --- |
| C/N=C(/CC(=O)OC)OC(F)(F)F | 0.3 |
| C/N=C(\CC(=O)OC)OC(F)(F)F | 0.0 |

C5H10O3S (±1.7 kJ/mol):

| isomer | relative enthalpy (kJ/mol) |
| --- | --- |
| CSCCCC(=O)OO | 231.2 |
| C=CS(=O)(=O)CCOC | 185.3 |
| COCC(=S)OCCO | 156.6 |
| C=CS(=O)(=O)CCCO | 139.7 |
| COCOC(=S)CCO | 126.4 |
| C/C=C/COS(C)(=O)=O | 105.3 |
| COC(=O)C[C@@H](O)CS | 8.8 |
| CC(=O)OC[C@@H](O)CS | 0.0 |

C17H31O2P (±1.3 kJ/mol):

| isomer | relative enthalpy (kJ/mol) |
| --- | --- |
| COC[P@@](C)[C@@]12CCC[C@]13C[C@@H](C)C[C@@H](OC)[C@H]3CC2 | 181.3 |
| COC[P@@](C)[C@@]12CCC[C@]13C[C@H](C)C[C@@H](OC)[C@@H]3CC2 | 49.9 |
| COC[P@@](C)[C@@]12CCC[C@@]13C[C@H](C)C[C@H](OC)[C@@H]3CC2 | 23.4 |
| COC[P@@](C)[C@@]12CCC[C@@]13C[C@@H](C)C[C@@H](OC)[C@H]3CC2 | 0.0 |